Conformers, computed (isolated molecules, atoms numbered as in the SMILES, hydrogens last, machine-learned potential, ±0.4 kJ/mol):

CS[C@@H]1CC[C@]2(Br)C[C@H]12

| conformer | shape | energy above the lowest (kJ/mol) |
| --- | --- | --- |
| 1 | C1-S2-C3-C4 -176° | 0.0 |
| 2 | C1-S2-C3-C4 -66° | 2.0 |
| 3 | C1-S2-C3-C4 68° | 4.4 |
| 4 | C1-S2-C3-C4 174° | 15.3 |
| 5 | C1-S2-C3-C4 -73° | 18.7 |

CC(=O)N[C@@]1(C(N)=O)CSCO[C@H]1NCc1ccncn1

| conformer | shape | energy above the lowest (kJ/mol) |
| --- | --- | --- |
| 1 | C1-C2-N4-C5 -168°; C2-N4-C5-C6 -79°; N4-C5-C6-N7 57°; C5-C6-N7-H26 -179°; O12-C13-N14-C15 -64°; N4 on C5 axial; C6 on C5 equatorial; N14 on C13 equatorial; hydrogen bond N7-H···O3 1.86 Å; hydrogen bond N14-H···O8 2.16 Å | 0.0 |
| 2 | C1-C2-N4-C5 -169°; C2-N4-C5-C6 -76°; N4-C5-C6-N7 36°; C5-C6-N7-H26 14°; O12-C13-N14-C15 -150°; N4 on C5 axial; C6 on C5 equatorial; N14 on C13 equatorial; hydrogen bond N4-H···N14 2.20 Å; hydrogen bond N7-H···O3 1.89 Å | 2.9 |
| 3 | C1-C2-N4-C5 169°; C2-N4-C5-C6 62°; N4-C5-C6-N7 -17°; C5-C6-N7-H26 -25°; O12-C13-N14-C15 -59°; N4 on C5 axial; C6 on C5 equatorial; N14 on C13 equatorial; hydrogen bond N7-H···O3 1.87 Å; hydrogen bond N14-H···O3 2.03 Å | 6.4 |
| 4 | C1-C2-N4-C5 -162°; C2-N4-C5-C6 -71°; N4-C5-C6-N7 23°; C5-C6-N7-H26 22°; O12-C13-N14-C15 44°; N4 on C5 axial; C6 on C5 equatorial; N14 on C13 equatorial; hydrogen bond N7-H···O3 1.86 Å | 12.7 |
| 5 | C1-C2-N4-C5 -158°; C2-N4-C5-C6 -72°; N4-C5-C6-N7 16°; C5-C6-N7-H26 172°; O12-C13-N14-C15 -81°; N4 on C5 axial; C6 on C5 equatorial; N14 on C13 equatorial; hydrogen bond N4-H···O12 2.21 Å; hydrogen bond N7-H···O3 1.92 Å | 13.5 |

COC(=O)Cc1c(C(=O)OC)cccc1N(C)c1ccn[nH]1

| conformer | shape | energy above the lowest (kJ/mol) |
| --- | --- | --- |
| 1 | C1-O2-C3-O4 3°; O2-C3-C5-C6 147°; C3-C5-C6-C7 123°; C6-C7-C8-O9 24°; C7-C8-O10-C11 -178°; hydrogen bond N22-H···O4 2.12 Å | 0.0 |
| 2 | C1-O2-C3-O4 -3°; O2-C3-C5-C6 -161°; C3-C5-C6-C7 76°; C6-C7-C8-O9 -12°; C7-C8-O10-C11 179° | 6.3 |
| 3 | C1-O2-C3-O4 -3°; O2-C3-C5-C6 -46°; C3-C5-C6-C7 139°; C6-C7-C8-O9 -22°; C7-C8-O10-C11 178° | 9.4 |
| 4 | C1-O2-C3-O4 -1°; O2-C3-C5-C6 -149°; C3-C5-C6-C7 -75°; C6-C7-C8-O9 -36°; C7-C8-O10-C11 -179° | 11.0 |

CC/C=C\C=N/c1ccc(OC)cc1

| conformer | shape | energy above the lowest (kJ/mol) |
| --- | --- | --- |
| 1 | C1-C2-C3-C4 119°; C3-C4-C5-N6 176°; C5-N6-C7-C8 124°; C9-C10-O11-C12 0° | 0.0 |
| 2 | C1-C2-C3-C4 110°; C3-C4-C5-N6 180°; C5-N6-C7-C8 -86°; C9-C10-O11-C12 180° | 1.7 |
| 3 | C1-C2-C3-C4 -121°; C3-C4-C5-N6 59°; C5-N6-C7-C8 52°; C9-C10-O11-C12 -179° | 7.8 |

CC/C=C\C=N\c1ccc(OC)cc1

| conformer | shape | energy above the lowest (kJ/mol) |
| --- | --- | --- |
| 1 | C1-C2-C3-C4 120°; C3-C4-C5-N6 179°; C5-N6-C7-C8 144°; C9-C10-O11-C12 -1° | 0.0 |
| 2 | C1-C2-C3-C4 124°; C3-C4-C5-N6 179°; C5-N6-C7-C8 144°; C9-C10-O11-C12 -1° | 0.1 |
| 3 | C1-C2-C3-C4 113°; C3-C4-C5-N6 -179°; C5-N6-C7-C8 -142°; C9-C10-O11-C12 -179° | 0.1 |
| 4 | C1-C2-C3-C4 117°; C3-C4-C5-N6 178°; C5-N6-C7-C8 -43°; C9-C10-O11-C12 0° | 0.2 |
| 5 | C1-C2-C3-C4 87°; C3-C4-C5-N6 -11°; C5-N6-C7-C8 40°; C9-C10-O11-C12 180° | 9.2 |

CC(=O)N[C@@H]1N[C@@H]2CCC[C@@H](NC(=O)c3ccccc3)C[C@H]2N1

| conformer | shape | energy above the lowest (kJ/mol) |
| --- | --- | --- |
| 1 | C1-C2-N4-C5 172°; C2-N4-C5-N6 179°; C10-C11-N12-C13 -152°; C11-N12-C13-O14 0°; N12-C13-C15-C16 -157° | 0.0 |
| 2 | C1-C2-N4-C5 176°; C2-N4-C5-N6 -69°; C10-C11-N12-C13 -76°; C11-N12-C13-O14 2°; N12-C13-C15-C16 156° | 7.0 |
| 3 | C1-C2-N4-C5 177°; C2-N4-C5-N6 -70°; C10-C11-N12-C13 -164°; C11-N12-C13-O14 -5°; N12-C13-C15-C16 20° | 7.5 |
| 4 | C1-C2-N4-C5 177°; C2-N4-C5-N6 -69°; C10-C11-N12-C13 -159°; C11-N12-C13-O14 -1°; N12-C13-C15-C16 -156° | 7.7 |
| 5 | C1-C2-N4-C5 -175°; C2-N4-C5-N6 -163°; C10-C11-N12-C13 -76°; C11-N12-C13-O14 4°; N12-C13-C15-C16 157° | 9.2 |